# Calculated enthalpies of homolysis (gas phase, 298.15 K, some bonds left out, from a machine-learned potential, ±1.8 kJ/mol)

## CN(CCF)N=O

{"bond": "N-N", "radicals_formed": "C[N]CCF + [N]=O", "enthalpy_of_homolysis_kj_per_mol": 192.7}
{"bond": "C-N", "radicals_formed": "methyl radical, [CH3] + O=N[N]CCF", "enthalpy_of_homolysis_kj_per_mol": 290.1}
{"bond": "C-N", "radicals_formed": "C[N]N=O + [CH2]CF", "enthalpy_of_homolysis_kj_per_mol": 292.1}
{"bond": "C-C", "radicals_formed": "[CH2]N(C)N=O + [CH2]F", "enthalpy_of_homolysis_kj_per_mol": 339.3}
{"bond": "C-H", "radicals_formed": "[CH2]N(CCF)N=O + hydrogen atom, [H]", "enthalpy_of_homolysis_kj_per_mol": 378.3}
{"bond": "C-H", "radicals_formed": "CN([CH]CF)N=O + hydrogen atom, [H]", "enthalpy_of_homolysis_kj_per_mol": 386.5}
{"bond": "C-H", "radicals_formed": "CN(C[CH]F)N=O + hydrogen atom, [H]", "enthalpy_of_homolysis_kj_per_mol": 419.7}
{"bond": "C-F", "radicals_formed": "[CH2]CN(C)N=O + fluorine atom, [F]", "enthalpy_of_homolysis_kj_per_mol": 473.0}

## CN(CCO)N=O

{"bond": "N-N", "radicals_formed": "C[N]CCO + [N]=O", "enthalpy_of_homolysis_kj_per_mol": 185.0}
{"bond": "C-N", "radicals_formed": "methyl radical, [CH3] + O=N[N]CCO", "enthalpy_of_homolysis_kj_per_mol": 286.9}
{"bond": "C-N", "radicals_formed": "C[N]N=O + [CH2]CO", "enthalpy_of_homolysis_kj_per_mol": 292.4}
{"bond": "C-C", "radicals_formed": "[CH2]N(C)N=O + [CH2]O", "enthalpy_of_homolysis_kj_per_mol": 319.7}
{"bond": "C-H", "radicals_formed": "CN([CH]CO)N=O + hydrogen atom, [H]", "enthalpy_of_homolysis_kj_per_mol": 374.5}
{"bond": "C-H", "radicals_formed": "[CH2]N(CCO)N=O + hydrogen atom, [H]", "enthalpy_of_homolysis_kj_per_mol": 375.8}
{"bond": "C-H", "radicals_formed": "CN(C[CH]O)N=O + hydrogen atom, [H]", "enthalpy_of_homolysis_kj_per_mol": 386.2}
{"bond": "C-O", "radicals_formed": "[CH2]CN(C)N=O + hydroxyl radical, [OH]", "enthalpy_of_homolysis_kj_per_mol": 397.0}
{"bond": "O-H", "radicals_formed": "CN(CC[O])N=O + hydrogen atom, [H]", "enthalpy_of_homolysis_kj_per_mol": 438.9}

## CN(CN)N=O

{"bond": "N-N", "radicals_formed": "C[N]CN + [N]=O", "enthalpy_of_homolysis_kj_per_mol": 191.1}
{"bond": "C-N", "radicals_formed": "C[N]N=O + [CH2]N", "enthalpy_of_homolysis_kj_per_mol": 272.2}
{"bond": "C-N", "radicals_formed": "methyl radical, [CH3] + NC[N]N=O", "enthalpy_of_homolysis_kj_per_mol": 287.5}
{"bond": "C-N", "radicals_formed": "[CH2]N(C)N=O + amino radical, [NH2]", "enthalpy_of_homolysis_kj_per_mol": 326.4}
{"bond": "C-H", "radicals_formed": "[CH2]N(CN)N=O + hydrogen atom, [H]", "enthalpy_of_homolysis_kj_per_mol": 376.9}
{"bond": "N-H", "radicals_formed": "CN(C[NH])N=O + hydrogen atom, [H]", "enthalpy_of_homolysis_kj_per_mol": 426.8}

## CN(CP(C)C)N=O

{"bond": "N-N", "radicals_formed": "C[N]CP(C)C + [N]=O", "enthalpy_of_homolysis_kj_per_mol": 187.0}
{"bond": "C-P", "radicals_formed": "[CH2]N(C)N=O + C[P]C", "enthalpy_of_homolysis_kj_per_mol": 258.2}
{"bond": "C-N", "radicals_formed": "C[N]N=O + [CH2]P(C)C", "enthalpy_of_homolysis_kj_per_mol": 265.7}
{"bond": "C-N", "radicals_formed": "methyl radical, [CH3] + CP(C)C[N]N=O", "enthalpy_of_homolysis_kj_per_mol": 284.7}
{"bond": "C-P", "radicals_formed": "C[P]CN(C)N=O + methyl radical, [CH3]", "enthalpy_of_homolysis_kj_per_mol": 313.7}
{"bond": "C-H", "radicals_formed": "CN([CH]P(C)C)N=O + hydrogen atom, [H]", "enthalpy_of_homolysis_kj_per_mol": 364.3}
{"bond": "C-H", "radicals_formed": "[CH2]N(CP(C)C)N=O + hydrogen atom, [H]", "enthalpy_of_homolysis_kj_per_mol": 375.1}
{"bond": "C-H", "radicals_formed": "[CH2]P(C)CN(C)N=O + hydrogen atom, [H]", "enthalpy_of_homolysis_kj_per_mol": 408.5}